# Computed conformers (isolated molecules, atoms numbered as in the SMILES, hydrogens last, from a machine-learned potential, ±0.4 kJ/mol)

## CO[C@H]1[C@H](C(C)C)[C@H](SC)[C@@]1([C@H](C)[C@@H](/C=N/O)B(O)O)C(F)(F)F

conformer	shape	ΔE (kJ/mol)
1	C1-O2-C3-C4 166°; C3-C4-C5-C6 178°; C4-C8-S9-C10 149°; C8-C11-C12-C13 42°; C11-C12-C14-C15 70°	0.0
2	C1-O2-C3-C4 77°; C3-C4-C5-C6 -173°; C4-C8-S9-C10 146°; C8-C11-C12-C13 -159°; C11-C12-C14-C15 99°	5.7
3	C1-O2-C3-C4 163°; C3-C4-C5-C6 58°; C4-C8-S9-C10 113°; C8-C11-C12-C13 -70°; C11-C12-C14-C15 162°	10.3

## CO[C@H]1[C@H](C(C)C)[C@@H](SC)[C@]1([C@@H](C)[C@H](/C=N/O)B(O)O)C(F)(F)F

conformer	shape	ΔE (kJ/mol)
1	C1-O2-C3-C4 77°; C3-C4-C5-C6 67°; C4-C8-S9-C10 -150°; C8-C11-C12-C13 164°; C11-C12-C14-C15 -89°; hydrogen bond O20-H···N16 1.88 Å	0.0
2	C1-O2-C3-C4 77°; C3-C4-C5-C6 67°; C4-C8-S9-C10 -115°; C8-C11-C12-C13 164°; C11-C12-C14-C15 176°; hydrogen bond O20-H···N16 1.98 Å	17.3
3	C1-O2-C3-C4 162°; C3-C4-C5-C6 -56°; C4-C8-S9-C10 -159°; C8-C11-C12-C13 -80°; C11-C12-C14-C15 -126°	27.6

## CO[C@H]1[C@H](C(C)C)[C@@H](SC)[C@@]1([C@H](C)[C@H](/C=N/O)B(O)O)C(F)(F)F

conformer	shape	ΔE (kJ/mol)
1	C1-O2-C3-C4 164°; C3-C4-C5-C6 179°; C4-C8-S9-C10 -111°; C8-C11-C12-C13 178°; C11-C12-C14-C15 -158°	0.0
2	C1-O2-C3-C4 80°; C3-C4-C5-C6 94°; C4-C8-S9-C10 -165°; C8-C11-C12-C13 -53°; C11-C12-C14-C15 -152°; hydrogen bond O19-H···O2 1.90 Å; hydrogen bond O20-H···N16 1.90 Å	1.4
3	C1-O2-C3-C4 68°; C3-C4-C5-C6 174°; C4-C8-S9-C10 -118°; C8-C11-C12-C13 -165°; C11-C12-C14-C15 -116°; hydrogen bond O20-H···N16 1.91 Å	17.2
4	C1-O2-C3-C4 163°; C3-C4-C5-C6 62°; C4-C8-S9-C10 -125°; C8-C11-C12-C13 45°; C11-C12-C14-C15 -78°	19.7
5	C1-O2-C3-C4 161°; C3-C4-C5-C6 -174°; C4-C8-S9-C10 21°; C8-C11-C12-C13 -158°; C11-C12-C14-C15 -44°	22.2

## CO[C@H]1[C@H]([C@H](Cl)[C@H](OC(=O)OCCB(O)O)SC)[C@]1(F)Cl

conformer	shape	ΔE (kJ/mol)
1	C1-O2-C3-C4 -151°; C3-C4-C5-Cl6 -155°; C4-C5-C7-O8 57°; C5-C7-O8-C9 138°; C7-O8-C9-O10 3°; hydrogen bond O15-H···O2 1.90 Å	0.0
2	C1-O2-C3-C4 80°; C3-C4-C5-Cl6 -154°; C4-C5-C7-O8 49°; C5-C7-O8-C9 135°; C7-O8-C9-O10 4°	9.8
3	C1-O2-C3-C4 79°; C3-C4-C5-Cl6 -154°; C4-C5-C7-O8 49°; C5-C7-O8-C9 131°; C7-O8-C9-O10 3°	18.9
4	C1-O2-C3-C4 82°; C3-C4-C5-Cl6 -16°; C4-C5-C7-O8 -49°; C5-C7-O8-C9 151°; C7-O8-C9-O10 1°	22.0
5	C1-O2-C3-C4 79°; C3-C4-C5-Cl6 -155°; C4-C5-C7-O8 -175°; C5-C7-O8-C9 81°; C7-O8-C9-O10 1°	27.8

## CO[C@H]1[C@H]([C@H](Cl)[C@@H](OC(=O)OCCB(O)O)SC)[C@@]1(F)Cl

conformer	shape	ΔE (kJ/mol)
1	C1-O2-C3-C4 -157°; C3-C4-C5-Cl6 -154°; C4-C5-C7-O8 -68°; C5-C7-O8-C9 -83°; C7-O8-C9-O10 1°	0.0
2	C1-O2-C3-C4 84°; C3-C4-C5-Cl6 -151°; C4-C5-C7-O8 63°; C5-C7-O8-C9 -140°; C7-O8-C9-O10 11°	10.9
3	C1-O2-C3-C4 -156°; C3-C4-C5-Cl6 -159°; C4-C5-C7-O8 54°; C5-C7-O8-C9 -150°; C7-O8-C9-O10 1°	14.6
4	C1-O2-C3-C4 -157°; C3-C4-C5-Cl6 -151°; C4-C5-C7-O8 177°; C5-C7-O8-C9 -156°; C7-O8-C9-O10 5°	15.8
5	C1-O2-C3-C4 82°; C3-C4-C5-Cl6 -10°; C4-C5-C7-O8 170°; C5-C7-O8-C9 62°; C7-O8-C9-O10 0°	25.0

## CO[C@H]1[C@H]([C@@H](Cl)[C@H](OC(=O)OCCB(O)O)SC)[C@@]1(F)Cl

conformer	shape	ΔE (kJ/mol)
1	C1-O2-C3-C4 82°; C3-C4-C5-Cl6 69°; C4-C5-C7-O8 180°; C5-C7-O8-C9 159°; C7-O8-C9-O10 -6°	0.0
2	C1-O2-C3-C4 -157°; C3-C4-C5-Cl6 -35°; C4-C5-C7-O8 178°; C5-C7-O8-C9 156°; C7-O8-C9-O10 -5°	3.1
3	C1-O2-C3-C4 81°; C3-C4-C5-Cl6 69°; C4-C5-C7-O8 -178°; C5-C7-O8-C9 158°; C7-O8-C9-O10 -1°; hydrogen bond O15-H···O10 1.88 Å	3.5
4	C1-O2-C3-C4 -157°; C3-C4-C5-Cl6 74°; C4-C5-C7-O8 67°; C5-C7-O8-C9 155°; C7-O8-C9-O10 -12°	12.8
5	C1-O2-C3-C4 81°; C3-C4-C5-Cl6 71°; C4-C5-C7-O8 176°; C5-C7-O8-C9 117°; C7-O8-C9-O10 -175°	17.4